Calculated proton affinities (gas phase, 298.15 K, from a machine-learned potential, ±1.9 kJ/mol)

**C=CC(F)N=C=O**

ion formed: atom | proton affinity (kJ/mol)
- C=CC(F)[NH+]=C=O: N | 760.5
- C=CC(F)N=C=[OH+]: O | 691.2

**COOCS(C)=O**

- COOCS(C)=[OH+]: O | 903.8

**CSc1cnc(N)nc1**

- CSc1cnc(N)[nH+]c1: N | 914.9
- CSc1cnc([NH3+])nc1: N | 862.8
- C[SH+]c1cnc(N)nc1: S | 832.4

**O=CCC(=O)OCBr**

- O=CCC(=[OH+])OCBr: O | 827.7

**C=COC(C=C)CN**

- C=COC(C=C)C[NH3+]: N | 933.9

**O=C(C=CCCl)OO**

- OOC(=[OH+])C=CCCl: O | 798.2